**Conformers, computed (gas phase, atoms numbered as in the SMILES, hydrogens last, from a machine-learned potential, ±0.1 kcal/mol)**

**O=C(Oc1cncnc1/C=N/c1ccccc1)C1CCCCC1**

conformer,shape,ΔE (kcal/mol)
1,O1-C2-O3-C4 -3°; C2-O3-C4-C5 -118°; N8-C9-C10-N11 -161°; C10-N11-C12-C13 -137°; O1-C2-C18-C19 -25°; C2 on C18 axial,0.00
2,O1-C2-O3-C4 -10°; C2-O3-C4-C5 111°; N8-C9-C10-N11 -178°; C10-N11-C12-C13 43°; O1-C2-C18-C19 -130°; C2 on C18 axial,0.12
3,O1-C2-O3-C4 6°; C2-O3-C4-C5 100°; N8-C9-C10-N11 -171°; C10-N11-C12-C13 -135°; O1-C2-C18-C19 16°; C2 on C18 axial,1.10
4,O1-C2-O3-C4 2°; C2-O3-C4-C5 110°; N8-C9-C10-N11 -7°; C10-N11-C12-C13 -138°; O1-C2-C18-C19 -11°; C2 on C18 axial,4.93
5,O1-C2-O3-C4 0°; C2-O3-C4-C5 86°; N8-C9-C10-N11 -5°; C10-N11-C12-C13 -44°; O1-C2-C18-C19 -135°; C2 on C18 axial,5.50

**O=C(Oc1cncnc1/C=N\c1ccccc1)C1CCCCC1**

conformer,shape,ΔE (kcal/mol)
1,O1-C2-O3-C4 -3°; C2-O3-C4-C5 101°; N8-C9-C10-N11 -45°; C10-N11-C12-C13 127°; O1-C2-C18-C19 91°; C2 on C18 equatorial,0.00
2,O1-C2-O3-C4 0°; C2-O3-C4-C5 106°; N8-C9-C10-N11 -43°; C10-N11-C12-C13 127°; O1-C2-C18-C19 19°; C2 on C18 equatorial,0.24
3,O1-C2-O3-C4 3°; C2-O3-C4-C5 -105°; N8-C9-C10-N11 44°; C10-N11-C12-C13 57°; O1-C2-C18-C19 -106°; C2 on C18 equatorial,0.56
4,O1-C2-O3-C4 3°; C2-O3-C4-C5 53°; N8-C9-C10-N11 56°; C10-N11-C12-C13 -123°; O1-C2-C18-C19 18°; C2 on C18 equatorial,1.69
5,O1-C2-O3-C4 -2°; C2-O3-C4-C5 -52°; N8-C9-C10-N11 130°; C10-N11-C12-C13 -50°; O1-C2-C18-C19 110°,3.44

**O=Cc1cccc(NC(=O)CC(F)(F)F)c1**

conformer,shape,ΔE (kcal/mol)
1,O1-C2-C3-C4 179°; C6-C7-N8-C9 3°; C7-N8-C9-O10 -3°; N8-C9-C11-C12 -55°; C9-C11-C12-F13 70°,0.00
2,O1-C2-C3-C4 -179°; C6-C7-N8-C9 3°; C7-N8-C9-O10 1°; N8-C9-C11-C12 59°; C9-C11-C12-F13 -70°,0.03
3,O1-C2-C3-C4 0°; C6-C7-N8-C9 -179°; C7-N8-C9-O10 2°; N8-C9-C11-C12 56°; C9-C11-C12-F13 51°,0.33
4,O1-C2-C3-C4 180°; C6-C7-N8-C9 180°; C7-N8-C9-O10 2°; N8-C9-C11-C12 53°; C9-C11-C12-F13 172°,1.17
5,O1-C2-C3-C4 -180°; C6-C7-N8-C9 -1°; C7-N8-C9-O10 0°; N8-C9-C11-C12 -179°; C9-C11-C12-F13 -61°,1.97

**CN[C@@]1(/N=N/c2nc[nH]c2SC)CCNC1**

conformer,shape,ΔE (kcal/mol)
1,C1-N2-C3-N4 -63°; N2-C3-N4-N5 153°; N4-N5-C6-N7 -5°; N9-C10-S11-C12 -116°,0.00
2,C1-N2-C3-N4 66°; N2-C3-N4-N5 21°; N4-N5-C6-N7 0°; N9-C10-S11-C12 -114°,0.60
3,C1-N2-C3-N4 -67°; N2-C3-N4-N5 -15°; N4-N5-C6-N7 6°; N9-C10-S11-C12 114°,1.22
4,C1-N2-C3-N4 58°; N2-C3-N4-N5 -103°; N4-N5-C6-N7 -2°; N9-C10-S11-C12 -122°,1.75

**CCCOC(=O)CC(F)F**

conformer,shape,ΔE (kcal/mol)
1,C1-C2-C3-O4 -63°; C2-C3-O4-C5 179°; C3-O4-C5-O6 -1°; O4-C5-C7-C8 152°; C5-C7-C8-F9 172°,0.00
2,C1-C2-C3-O4 -64°; C2-C3-O4-C5 178°; C3-O4-C5-O6 1°; O4-C5-C7-C8 -151°; C5-C7-C8-F9 -172°,0.00
3,C1-C2-C3-O4 178°; C2-C3-O4-C5 84°; C3-O4-C5-O6 1°; O4-C5-C7-C8 152°; C5-C7-C8-F9 173°,0.03
4,C1-C2-C3-O4 60°; C2-C3-O4-C5 84°; C3-O4-C5-O6 0°; O4-C5-C7-C8 150°; C5-C7-C8-F9 173°,0.07
5,C1-C2-C3-O4 179°; C2-C3-O4-C5 180°; C3-O4-C5-O6 1°; O4-C5-C7-C8 -152°; C5-C7-C8-F9 -171°,0.11

**C=CC/C=C/C[Si](C)(C)C**

conformer,shape,ΔE (kcal/mol)
1,C1-C2-C3-C4 7°; C2-C3-C4-C5 -118°; C4-C5-C6-Si7 -109°; C5-C6-Si7-C8 -178°,0.00
2,C1-C2-C3-C4 117°; C2-C3-C4-C5 120°; C4-C5-C6-Si7 107°; C5-C6-Si7-C8 -62°,0.09
3,C1-C2-C3-C4 -117°; C2-C3-C4-C5 -118°; C4-C5-C6-Si7 105°; C5-C6-Si7-C8 56°,0.15
4,C1-C2-C3-C4 10°; C2-C3-C4-C5 -117°; C4-C5-C6-Si7 105°; C5-C6-Si7-C8 -64°,0.30
5,C1-C2-C3-C4 116°; C2-C3-C4-C5 -11°; C4-C5-C6-Si7 105°; C5-C6-Si7-C8 55°,0.36